# Binding of pairs of molecules (calculated, gas phase, best geometry found, against the relaxed molecules far apart, ±0.004 eV)

pair: interaction energy (eV) | closest contact
C/C(O)=C/S with hydrogen cyanide (C#N): -0.138 | S···H 2.66 Å
C1C[C@@H]2C[C@@H]2C1 with ethylene oxide (C1CO1): -0.139 | H···H 2.38 Å
O/N=C/CCl with thiophene (c1ccsc1): -0.192 | H···C 2.35 Å